Conformers of O=C(COc1ccccc1)OCBr (calculated, gas phase, atoms numbered as in the SMILES, hydrogens last, ±0.4 kJ/mol)

conformer: shape | energy above the lowest (kJ/mol)
1: O1-C2-C3-O4 -160°; C2-C3-O4-C5 68°; C3-O4-C5-C6 -177°; O1-C2-O11-C12 4°; C2-O11-C12-Br13 84° | 0.00
2: O1-C2-C3-O4 -6°; C2-C3-O4-C5 -75°; C3-O4-C5-C6 -178°; O1-C2-O11-C12 4°; C2-O11-C12-Br13 84° | 0.23
3: O1-C2-C3-O4 -157°; C2-C3-O4-C5 69°; C3-O4-C5-C6 3°; O1-C2-O11-C12 0°; C2-O11-C12-Br13 -85° | 0.61
4: O1-C2-C3-O4 156°; C2-C3-O4-C5 177°; C3-O4-C5-C6 1°; O1-C2-O11-C12 1°; C2-O11-C12-Br13 84° | 6.30
5: O1-C2-C3-O4 -159°; C2-C3-O4-C5 68°; C3-O4-C5-C6 2°; O1-C2-O11-C12 3°; C2-O11-C12-Br13 170° | 9.25